Molecules relaxed and distorted: calculated positions (Å); atoms in the order of the SMILES, hydrogens last

## CC(=O)OCOC(=O)OCCF

Relaxed:
atom x y z
C1 -2.848 -0.006 -2.883
C2 -2.726 0.200 -1.407
O3 -3.283 1.041 -0.759
O4 -1.886 -0.730 -0.866
C5 -1.666 -0.612 0.520
O6 -0.672 0.358 0.778
C7 0.590 -0.079 0.654
O8 0.929 -1.206 0.413
O9 1.394 0.960 0.854
C10 2.792 0.660 0.764
C11 3.314 0.024 2.021
F12 3.261 0.929 3.065
H13 -3.334 -0.961 -3.072
H14 -1.860 -0.043 -3.335
H15 -3.434 0.798 -3.312
H16 -1.340 -1.589 0.857
H17 -2.557 -0.252 1.020
H18 3.270 1.621 0.603
H19 2.972 0.000 -0.083
H20 2.727 -0.850 2.296
H21 4.355 -0.265 1.875

14.0 kcal/mol higher:
atom x y z
C1 -2.848 -0.006 -2.883
C2 -2.726 0.200 -1.407
O3 -3.283 1.041 -0.759
O4 -1.886 -0.730 -0.866
C5 -1.666 -0.612 0.520
O6 -0.672 0.358 0.778
C7 0.590 -0.079 0.654
O8 0.929 -1.206 0.413
O9 1.394 0.960 0.854
C10 2.792 0.660 0.764
C11 3.243 -0.082 2.054
F12 3.261 0.929 3.065
H13 -3.334 -0.961 -3.072
H14 -1.860 -0.043 -3.335
H15 -3.434 0.798 -3.312
H16 -1.340 -1.589 0.857
H17 -2.557 -0.252 1.020
H18 3.270 1.621 0.603
H19 2.972 0.000 -0.083
H20 2.727 -0.850 2.296
H21 4.355 -0.265 1.875

## C[S@](=O)/C=C(\O)C[SiH3]

Relaxed:
atom x y z
C1 0.790 0.214 2.711
S2 1.979 -0.388 1.506
O3 2.626 0.850 0.949
C4 0.852 -0.963 0.289
C5 0.432 -0.175 -0.724
O6 0.799 1.102 -0.879
C7 -0.526 -0.631 -1.769
Si8 -2.164 0.297 -1.666
H9 0.196 -0.627 3.067
H10 1.352 0.658 3.529
H11 0.158 0.955 2.225
H12 0.575 -2.003 0.345
H13 1.537 1.282 -0.243
H14 -0.713 -1.699 -1.670
H15 -0.091 -0.448 -2.754
H16 -3.120 -0.333 -2.597
H17 -1.995 1.713 -2.028
H18 -2.689 0.195 -0.290

7.7 kcal/mol higher:
atom x y z
C1 0.785 0.205 2.707
S2 1.962 -0.393 1.462
O3 2.630 0.840 0.963
C4 0.861 -0.917 0.297
C5 0.432 -0.125 -0.693
O6 0.809 1.136 -0.926
C7 -0.550 -0.621 -1.766
Si8 -2.140 0.315 -1.631
H9 0.175 -0.674 3.057
H10 1.372 0.662 3.531
H11 0.175 0.975 2.248
H12 0.594 -2.003 0.336
H13 1.507 1.258 -0.258
H14 -0.718 -1.654 -1.666
H15 -0.116 -0.454 -2.728
H16 -3.095 -0.335 -2.605
H17 -1.965 1.675 -1.990
H18 -2.681 0.203 -0.297